# Geometry (computed, gas phase, Å, at the energy minimum)

28
C12H11ClO3S
H 0.7174 2.3106 -2.8110
C -1.4373 0.3931 0.5927
H -0.8637 -1.6616 0.3164
S 0.9395 -0.0079 -2.5606
C 2.8091 -0.9804 0.0143
C -2.4203 -1.4720 1.7711
H -3.8676 1.4496 2.7227
C -3.2030 0.7843 2.1925
H 4.4343 -1.8455 1.0516
H 2.4337 1.7992 -2.6471
C 1.4697 1.5831 -3.0992
C -0.5131 0.9610 -0.4252
H 3.0815 -1.1536 2.1039
C -1.5054 -0.9759 0.8508
O 2.0077 -0.9352 -2.7944
C 3.4790 -1.3467 1.1158
H -2.4917 -2.5310 1.9683
H 1.5604 1.5081 -4.1812
C -3.2541 -0.5851 2.4380
H 3.1994 -1.1797 -0.9707
C 1.5291 -0.3082 0.1389
O -0.7157 2.0508 -0.9257
C -2.2985 1.2664 1.2611
Cl -4.3859 -1.1936 3.5919
H -2.2479 2.3218 1.0357
H 1.1982 -0.1564 1.1639
O -0.3591 -0.2693 -3.1037
C 0.7042 0.1740 -0.8114
SMILES: C=C/C=C(/C(=O)c1ccc(Cl)cc1)S(C)(=O)=O